Distorted molecules, calculated positions (Å) and forces (eV/Å, ±0.009). Atoms in the order of the SMILES, hydrogens last

CC#C[C@H]1CC[C@H]([C@@H]2CO2)CC1

Energy above the relaxed shape: 10.48 eV

Positions:
C1 -3.57 1.26 -3.51
C2 -2.50 0.75 -2.77
C3 -1.45 0.77 -2.10
C4 -0.15 0.41 -1.44
C5 -0.08 1.41 -0.03
C6 1.10 1.01 0.66
C7 1.10 -0.30 1.40
C8 2.23 -0.81 2.28
C9 2.03 -1.25 3.47
O10 2.39 0.02 3.32
C11 0.82 -1.24 0.42
C12 -0.59 -0.99 -0.37
H13 -3.29 1.83 -4.28
H14 -4.18 1.89 -2.97
H15 -4.02 0.27 -3.93
H16 0.64 0.13 -1.95
H17 -0.90 1.53 0.43
H18 0.19 2.38 -0.67
H19 2.01 0.83 0.07
H20 1.47 2.00 1.41
H21 0.03 -0.11 2.10
H22 3.10 -0.88 1.58
H23 3.07 -2.11 3.99
H24 1.07 -1.63 3.83
H25 1.32 -1.64 -0.34
H26 0.39 -2.45 0.86
H27 -0.81 -1.71 -1.35
H28 -1.52 -0.96 -0.05

Forces:
C1 -1.83 -4.68 -0.96
C2 4.81 0.63 3.18
C3 0.12 -1.24 -1.48
C4 -9.41 0.66 8.00
C5 6.81 1.42 -10.52
C6 5.75 2.90 4.45
C7 -3.95 1.95 4.32
C8 1.08 4.28 -12.24
C9 1.39 -9.25 9.48
O10 1.14 4.30 3.34
C11 -9.68 -7.10 -0.01
C12 6.19 -0.36 -7.62
H13 1.39 1.70 -3.00
H14 -2.06 0.77 1.59
H15 -0.36 2.24 0.53
H16 4.02 -0.72 -2.45
H17 -6.12 0.32 3.18
H18 -0.71 -1.36 2.16
H19 -0.33 1.00 -0.90
H20 -0.95 -2.94 -1.61
H21 2.93 -1.18 -1.38
H22 -0.13 -0.80 1.07
H23 -3.06 2.49 -1.43
H24 0.28 0.76 0.08
H25 3.70 -0.63 -2.91
H26 1.64 3.09 -0.28
H27 1.24 0.69 2.71
H28 -3.88 1.05 2.70

CP(C)(=O)CC(=O)OCC(N)=O

Energy above the relaxed shape: 0.53 eV

Positions:
C1 -2.55 -1.03 1.75
P2 -1.32 -0.10 0.82
C3 -2.20 1.24 0.01
O4 -0.25 0.31 1.56
C5 -0.82 -1.22 -0.52
C6 0.32 -0.57 -1.26
O7 0.17 0.25 -2.13
O8 1.50 -0.98 -0.78
C9 2.66 -0.34 -1.31
C10 3.15 0.85 -0.48
N11 2.44 1.17 0.61
O12 4.15 1.42 -0.86
H13 -2.97 -0.38 2.52
H14 -2.06 -1.87 2.23
H15 -3.35 -1.38 1.10
H16 -1.52 1.72 -0.69
H17 -3.07 0.87 -0.53
H18 -2.51 1.95 0.77
H19 -1.65 -1.39 -1.20
H20 -0.49 -2.16 -0.07
H21 3.45 -1.09 -1.31
H22 2.48 0.01 -2.32
H23 1.59 0.71 0.91
H24 2.76 1.96 1.13

Forces:
C1 -0.08 -0.04 -0.13
P2 -7.47 -2.82 -5.16
C3 -0.15 -0.09 -0.09
O4 7.92 3.02 5.48
C5 -0.13 -0.03 -0.12
C6 -0.16 -0.03 0.00
O7 0.04 0.02 -0.02
O8 0.11 0.01 0.03
C9 -0.04 0.00 0.00
C10 0.04 -0.06 -0.12
N11 -0.13 0.00 0.10
O12 -0.04 0.00 0.05
H13 -0.02 0.01 0.01
H14 -0.01 0.00 -0.01
H15 -0.04 -0.03 0.04
H16 0.00 0.00 -0.01
H17 0.01 0.06 -0.01
H18 -0.01 0.00 0.00
H19 0.03 -0.03 -0.03
H20 0.00 -0.02 0.00
H21 0.01 -0.01 0.00
H22 0.00 0.00 0.01
H23 0.11 0.03 -0.05
H24 0.00 0.01 0.01

C#CCCOC(=N)CO

Energy above the relaxed shape: 1.84 eV

Positions:
C1 1.71 3.11 2.16
C2 0.92 2.38 1.80
C3 0.08 1.38 1.05
C4 0.65 0.09 0.95
O5 -0.19 -0.89 0.52
C6 -0.35 -0.88 -0.90
N7 0.21 -0.15 -1.64
C8 -1.39 -2.02 -1.24
O9 -1.59 -2.25 -2.57
H10 2.34 3.82 2.69
H11 -0.98 1.29 1.72
H12 -0.20 1.81 0.05
H13 0.96 -0.32 1.98
H14 1.60 0.10 0.36
H15 -0.04 -0.37 -2.54
H16 -1.08 -2.96 -0.66
H17 -2.31 -1.70 -0.83
H18 -0.74 -2.66 -2.96

Forces:
C1 6.13 6.26 3.89
C2 -5.93 -6.56 -4.25
C3 -4.34 4.15 2.15
C4 4.42 -2.83 2.65
O5 -1.47 -0.73 -3.53
C6 -4.50 -6.23 5.94
N7 3.83 4.58 -2.07
C8 2.07 -0.21 2.17
O9 2.36 -1.09 -2.32
H10 -0.42 -0.59 -0.64
H11 2.58 0.19 -1.91
H12 0.22 -0.36 0.92
H13 -0.26 1.03 -1.30
H14 -0.72 0.05 0.22
H15 -0.52 -0.19 -2.53
H16 -0.29 1.25 -0.75
H17 -0.94 0.26 0.44
H18 -2.23 1.00 0.92

CC(C)(C)CC(=N)OCC(F)F

Energy above the relaxed shape: 1.62 eV

Positions:
C1 1.06 1.48 -0.96
C2 -0.34 1.60 -0.42
C3 -1.22 2.49 -1.32
C4 -0.30 2.18 1.03
C5 -1.01 0.17 -0.38
C6 -0.35 -0.75 0.49
N7 -0.47 -1.12 1.68
O8 0.48 -1.57 -0.42
C9 1.33 -2.55 0.30
C10 0.55 -3.68 0.55
F11 0.14 -4.36 -0.55
F12 1.37 -4.71 1.18
H13 0.94 0.89 -2.02
H14 1.56 2.43 -1.18
H15 1.72 0.81 -0.38
H16 -2.22 2.62 -0.91
H17 -0.68 3.50 -1.28
H18 -1.25 2.07 -2.34
H19 0.16 3.21 0.91
H20 0.36 1.58 1.60
H21 -1.24 2.27 1.51
H22 -2.06 0.31 0.04
H23 -1.16 -0.15 -1.42
H24 -1.08 -0.41 2.08
H25 1.67 -2.07 1.22
H26 2.08 -2.69 -0.38
H27 -0.26 -3.60 1.19

Forces:
C1 0.15 -1.68 -3.14
C2 -1.30 -0.53 0.93
C3 1.46 0.89 0.60
C4 1.51 1.41 -2.09
C5 -2.64 3.04 -0.11
C6 2.28 -4.26 -3.24
N7 -0.18 1.20 0.83
O8 -0.53 0.80 2.54
C9 -0.47 4.63 -0.13
C10 0.11 -6.25 0.95
F11 -0.14 0.83 -0.52
F12 -0.52 1.76 -0.35
H13 0.46 1.41 2.23
H14 -0.24 -0.18 0.30
H15 -0.23 0.38 0.10
H16 0.13 -0.09 -0.15
H17 -0.96 -1.05 -0.57
H18 -0.04 0.41 0.29
H19 -0.56 -1.03 0.46
H20 0.52 -0.38 0.69
H21 -1.09 0.06 0.32
H22 1.21 0.00 -0.55
H23 0.47 -0.36 0.65
H24 -0.08 -0.40 0.55
H25 0.00 -0.47 -0.18
H26 1.91 -0.75 -1.23
H27 -1.21 0.60 0.84

NC[C@@H](Br)Cc1ccc(C(F)(F)F)cc1

Energy above the relaxed shape: 7.88 eV

Positions:
N1 -1.88 -2.30 -1.31
C2 -0.66 -1.85 -1.92
C3 -1.01 -0.22 -2.19
Br4 -2.22 -0.31 -3.73
C5 -1.36 0.57 -1.24
C6 -0.49 0.79 -0.12
C7 -0.55 -0.12 1.09
C8 0.44 -0.16 2.00
C9 1.40 0.92 1.98
C10 2.63 1.02 3.00
F11 1.90 0.66 4.32
F12 3.46 0.06 2.87
F13 2.89 2.17 3.24
C14 1.34 1.70 0.78
C15 0.62 1.59 -0.10
H16 -1.87 -3.28 -0.94
H17 -2.60 -2.51 -2.00
H18 -0.33 -2.33 -2.74
H19 0.02 -1.72 -1.25
H20 -0.04 0.04 -2.81
H21 -2.33 0.18 -0.96
H22 -1.64 1.58 -1.71
H23 -1.48 -0.93 1.11
H24 0.16 -0.65 2.96
H25 2.29 2.40 0.75
H26 0.68 2.34 -1.00

Forces:
N1 -1.39 -2.92 0.60
C2 -6.39 4.11 -0.13
C3 7.56 -8.90 -11.03
Br4 -0.62 0.30 -0.09
C5 -5.80 7.72 5.21
C6 0.65 -4.16 4.72
C7 -3.55 -0.61 -4.55
C8 0.79 2.37 3.23
C9 0.10 -2.18 -1.06
C10 -10.11 -5.38 0.93
F11 1.38 -0.12 -1.84
F12 2.41 0.01 -0.18
F13 4.03 5.63 0.34
C14 17.69 3.13 17.85
C15 -13.44 1.26 -18.46
H16 0.96 1.24 0.10
H17 0.23 0.97 -0.35
H18 1.05 -1.37 -3.15
H19 4.46 0.03 4.34
H20 -1.56 0.12 1.45
H21 -0.40 0.18 1.00
H22 0.41 -1.02 0.62
H23 2.48 2.23 0.00
H24 1.00 -0.26 -0.74
H25 -2.06 -0.90 -0.22
H26 0.12 -1.47 1.41

O=[N+]([O-])c1ccc([C@@H]2N[C@@H]2OC(F)(F)F)cc1

Energy above the relaxed shape: 7.72 eV

Positions:
O1 4.26 -1.04 -1.63
N2 3.52 -1.71 -1.14
O3 3.70 -2.93 -0.57
C4 2.06 -1.25 -1.02
C5 1.75 -0.06 -1.43
C6 0.50 0.39 -1.28
C7 -0.52 -0.30 -0.34
C8 -2.01 -0.07 -0.22
N9 -2.17 1.28 -0.87
C10 -2.26 1.32 0.42
O11 -1.17 2.08 1.14
C12 -0.74 1.82 2.32
F13 0.22 2.78 2.50
F14 -0.22 0.80 2.65
F15 -1.93 2.18 3.26
C16 -0.21 -1.60 -0.07
C17 1.18 -2.17 -0.23
H18 2.44 0.59 -1.86
H19 -0.01 1.30 -1.40
H20 -2.63 -0.63 -0.14
H21 -3.27 1.15 -1.23
H22 -3.14 1.34 1.05
H23 -0.95 -2.34 0.36
H24 1.57 -3.02 0.09

Forces:
O1 6.64 4.91 -3.94
N2 -7.82 -8.54 5.95
O3 0.34 3.98 -2.10
C4 0.75 -7.47 4.35
C5 -0.96 3.08 -1.34
C6 -5.54 -0.46 4.49
C7 1.20 -2.78 -3.33
C8 16.04 15.25 -0.76
N9 -5.83 -0.96 -6.11
C10 0.94 -1.11 7.29
O11 -1.74 -1.40 -3.86
C12 -3.26 8.85 0.81
F13 -0.87 -0.05 0.73
F14 1.61 -6.92 1.80
F15 2.91 -1.29 -1.53
C16 3.20 -3.82 1.52
C17 -2.78 8.43 -3.91
H18 1.31 0.76 -1.00
H19 0.73 1.87 -1.44
H20 -12.32 -11.55 1.16
H21 3.61 1.45 0.51
H22 -0.23 0.63 -0.38
H23 0.81 1.12 -0.31
H24 1.24 -3.95 1.41

O[C@@H]1CC[C@H](C2CC2)C1

Energy above the relaxed shape: 7.76 eV

Positions:
O1 -2.22 -0.90 0.49
C2 -2.00 0.21 -0.13
C3 -1.61 0.03 -1.82
C4 -0.16 -0.30 -1.36
C5 0.49 0.57 -0.03
C6 1.18 -0.52 0.76
C7 2.59 -0.69 0.53
C8 2.29 0.11 1.65
C9 -1.06 1.02 0.45
H10 -2.89 -1.27 -0.02
H11 -2.92 0.86 -0.13
H12 -1.77 0.87 -2.06
H13 -2.09 -0.68 -2.16
H14 0.62 -0.02 -2.23
H15 -0.27 -1.49 -1.35
H16 1.04 1.27 -0.60
H17 0.58 -1.16 1.27
H18 2.91 -0.08 -0.38
H19 3.08 -1.69 0.65
H20 2.36 1.28 1.56
H21 2.13 -0.40 2.75
H22 -1.09 1.07 1.77
H23 -0.99 1.88 0.19

Forces:
O1 0.99 -3.17 2.86
C2 -4.11 2.89 -5.07
C3 7.50 -3.35 11.77
C4 2.22 -1.16 -3.68
C5 -5.82 -5.10 -1.89
C6 0.88 4.81 -0.37
C7 2.90 -2.07 -3.72
C8 -2.06 1.82 5.01
C9 6.71 -7.85 8.80
H10 -1.97 -1.88 -0.81
H11 -0.20 -0.43 -0.22
H12 -2.12 11.24 -4.30
H13 -4.42 -6.43 -3.48
H14 -1.51 -1.11 1.53
H15 1.28 2.51 0.77
H16 1.01 1.24 0.42
H17 -1.60 -2.00 0.98
H18 0.02 -1.27 1.25
H19 -0.45 1.12 -0.27
H20 0.01 -2.50 0.61
H21 1.23 1.76 -2.83
H22 -0.11 -0.33 -3.95
H23 -0.38 11.27 -3.40

COC(=O)C(=O)CC(=O)C=O

Energy above the relaxed shape: 0.31 eV

Positions:
C1 -1.67 -2.41 -1.03
O2 -1.74 -1.45 0.02
C3 -0.69 -0.66 0.05
O4 0.29 -0.71 -0.68
C5 -0.70 0.34 1.21
O6 -1.69 0.43 1.93
C7 0.51 1.19 1.32
C8 0.90 1.81 0.02
O9 0.20 2.46 -0.66
C10 2.30 1.51 -0.53
O11 3.12 1.01 0.14
H12 -0.83 -3.11 -0.94
H13 -2.63 -2.93 -0.94
H14 -1.62 -1.91 -2.01
H15 0.31 2.04 2.03
H16 1.30 0.61 1.70
H17 2.47 1.76 -1.53

Forces:
C1 -0.46 -0.44 -0.61
O2 0.71 0.34 -0.20
C3 1.07 -0.12 0.30
O4 -0.86 -0.04 0.22
C5 -2.52 0.25 0.57
O6 1.56 -0.18 -0.86
C7 -0.45 1.53 0.92
C8 1.88 -1.62 -0.01
O9 -2.13 1.83 -1.35
C10 -1.51 0.00 1.48
O11 1.73 -0.95 1.21
H12 -0.32 0.42 0.19
H13 0.17 -0.21 -0.15
H14 0.05 -0.10 0.37
H15 0.01 -0.83 -0.41
H16 0.99 -0.58 0.39
H17 0.10 0.70 -2.07